# Deprotonation enthalpies of CCNS(=O)(=O)c1ccccc1, calculated (gas phase, 298.15 K, from a machine-learned potential, ±2 kJ/mol)

ion formed	atom	deprotonation enthalpy (kJ/mol)
CC[N-]S(=O)(=O)c1ccccc1	N	1438